Computed proton affinities (isolated molecules, 298.15 K, from a machine-learned potential, ±0.5 kcal/mol)

**CSCO[SiH2]c1ccc([N+](=O)[O-])cc1**

ion formed,atom,proton affinity (kcal/mol)
C[SH+]CO[SiH2]c1ccc([N+](=O)[O-])cc1,S,195.5
CSC[OH+][SiH2]c1ccc([N+](=O)[O-])cc1,O,190.1

**CS[SiH2]OCCF**

ion formed,atom,proton affinity (kcal/mol)
C[SH+][SiH2]OCCF,S,200.5
CS[SiH2][OH+]CCF,O,191.1

**C[SiH2]OCC(C)=O**

ion formed,atom,proton affinity (kcal/mol)
C[SiH2]OCC(C)=[OH+],O,204.2
C[SiH2][OH+]CC(C)=O,O,201.1

**C[Si](C)(C)CO[SiH2]Br**

ion formed,atom,proton affinity (kcal/mol)
C[Si](C)(C)C[OH+][SiH2]Br,O,192.3

**C[Si](C)(C)CO[SiH2]Oc1ccccc1**

ion formed,atom,proton affinity (kcal/mol)
C[Si](C)(C)C[OH+][SiH2]Oc1ccccc1,O,199.1
C[Si](C)(C)CO[SiH2][OH+]c1ccccc1,O,191.9

**C[Si](C)(C)CO[SiH3]**

ion formed,atom,proton affinity (kcal/mol)
C[Si](C)(C)C[OH+][SiH3],O,196.5

**Cc1ccc(CO[SiH2]c2ccc(C#N)cc2)cc1**

ion formed,atom,proton affinity (kcal/mol)
Cc1ccc(CO[SiH2]c2ccc(C#[NH+])cc2)cc1,N,196.7
Cc1ccc(C[OH+][SiH2]c2ccc(C#N)cc2)cc1,O,196.5

**Cc1ccc(CO[SiH3])cc1**

ion formed,atom,proton affinity (kcal/mol)
Cc1ccc(C[OH+][SiH3])cc1,O,197.6